# Proton affinities (computed, isolated molecules, 298.15 K, ±2 kJ/mol)

## NCc1cccc(C(N)=O)c1

{"ion_formed": "NC(=O)c1cccc(C[NH3+])c1", "atom": "N", "proton_affinity_kj_per_mol": 920.6}
{"ion_formed": "NCc1cccc(C(N)=[OH+])c1", "atom": "O", "proton_affinity_kj_per_mol": 908.9}

## COC(=O)c1cnc(N)cn1

{"ion_formed": "COC(=O)c1cnc(N)c[nH+]1", "atom": "N", "proton_affinity_kj_per_mol": 926.2}
{"ion_formed": "COC(=[OH+])c1cnc(N)cn1", "atom": "O", "proton_affinity_kj_per_mol": 901.2}
{"ion_formed": "COC(=O)c1c[nH+]c(N)cn1", "atom": "N", "proton_affinity_kj_per_mol": 895.8}
{"ion_formed": "COC(=O)c1cnc([NH3+])cn1", "atom": "N", "proton_affinity_kj_per_mol": 826.1}
{"ion_formed": "C[OH+]C(=O)c1cnc(N)cn1", "atom": "O", "proton_affinity_kj_per_mol": 821.0}